Conformers (calculated, gas phase, atoms numbered as in the SMILES, hydrogens last, machine-learned potential, ±0.4 kJ/mol)

O=CC[C@@H](COC(F)(F)F)c1ccccc1

| conformer | shape | relative energy (kJ/mol) |
| --- | --- | --- |
| 1 | O1-C2-C3-C4 5°; C2-C3-C4-C5 68°; C3-C4-C5-O6 57°; C4-C5-O6-C7 177°; C5-O6-C7-F8 179° | 0.0 |
| 2 | O1-C2-C3-C4 2°; C2-C3-C4-C5 72°; C3-C4-C5-O6 -174°; C4-C5-O6-C7 -173°; C5-O6-C7-F8 -178° | 3.8 |
| 3 | O1-C2-C3-C4 133°; C2-C3-C4-C5 178°; C3-C4-C5-O6 -61°; C4-C5-O6-C7 167°; C5-O6-C7-F8 56° | 4.6 |
| 4 | O1-C2-C3-C4 6°; C2-C3-C4-C5 -57°; C3-C4-C5-O6 -56°; C4-C5-O6-C7 179°; C5-O6-C7-F8 60° | 4.8 |
| 5 | O1-C2-C3-C4 -9°; C2-C3-C4-C5 166°; C3-C4-C5-O6 -53°; C4-C5-O6-C7 -73°; C5-O6-C7-F8 -166° | 5.0 |

CC(=O)C1=CCC[C@@H]1C(C)(C)C

| conformer | shape | relative energy (kJ/mol) |
| --- | --- | --- |
| 1 | C1-C2-C4-C5 18°; C7-C8-C9-C10 -49° | 0.0 |
| 2 | C1-C2-C4-C5 -144°; C7-C8-C9-C10 -52° | 9.9 |